## Electron affinities of radicals, computed (gas phase, 298.15 K, from a machine-learned potential, ±0.5 kcal/mol)

radical	anion	electron affinity (kcal/mol)
N=C([CH]C(N)=O)OCCCl	N=C([CH-]C(N)=O)OCCCl	57.6
[NH]C(=O)CC(=N)OCCCl	N=C(CC([NH-])=O)OCCCl	79.9
CC(C)CS[CH]C(N)=O	CC(C)CS[CH-]C(N)=O	42.0
CC(C)CSCC([NH])=O	CC(C)CSCC([NH-])=O	70.5